Computed forces (±0.9 kJ/mol/Å), one bond to hydrogen stretched or pressed. Atoms in the order of the SMILES, hydrogens last

| molecule | bond | relaxed length (Å) | length (Å) | force on H, away from its neighbour (kJ/mol/Å) | energy above the relaxed shape (kJ/mol) |
| --- | --- | --- | --- | --- | --- |
| Cl/C(=C\c1ccccc1)C1CC1 | C7–H16 | 1.081 | 0.952 | 642.3 | 36.6 |
| C=C(C)CC[C@H](Br)C(=O)O | C5–H18 | 1.089 | 1.002 | 359.5 | 14.4 |